## Reaction energies, computed (gas phase, 298.15 K, machine-learned potential, ±3 kJ/mol)

| reaction | reaction enthalpy (kJ/mol) |
| --- | --- |
| OCC=CCOO + C (methane) = C=CCO (allyl alcohol) + CCOO | 17.5 |
| CC1Oc2nnsc2O1 + ClCl (chlorine) = ClCC1Oc2nnsc2O1 + Cl (hydrogen chloride) | -100.0 |
| CN=C(N)CC(C)(C)C + [H][H] (hydrogen) = CNC(N)CC(C)(C)C | -40.6 |
| CS(=O)CC(=N)C1CO1 + O (water) = CS(=O)CC(=N)C(O)CO | -95.0 |
| c1cnc2sncc2n1 + ClCl (chlorine) = Clc1cnc2sncc2n1 + Cl (hydrogen chloride) | -122.7 |
| C1COC2CNCC2C1 + ClCl (chlorine) = ClC12CCCOC1CNC2 + Cl (hydrogen chloride) | -140.3 |